Isomers (calculated, isolated molecules, 298.15 K)

C5H9N (±0.7 kJ/mol)

isomer	enthalpy above the lowest of these (kJ/mol)
C/N=C\C1CC1	14.2
C/N=C/C1CC1	0.0

C10H11N3O (±3 kJ/mol)

isomer	enthalpy above the lowest of these (kJ/mol)
COc1ccc(-c2cc(N)n[nH]2)cc1	196.9
CN(C)c1nccc(-c2ccco2)n1	190.4
OCCc1cc(-c2ccncc2)n[nH]1	180.9
Nc1ccc(-c2cc(CO)n[nH]2)cc1	164.6
CN(C)c1ccc2nc(C=O)[nH]c2c1	152.3
CN(C)c1nc2ccc(C=O)cc2[nH]1	121.3
CC(=O)Nc1ccc2c(N)c[nH]c2c1	71.4
CC(=O)Nc1c[nH]c2cc(N)ccc12	60.3
NCc1c[nH]c2cc(C(N)=O)ccc12	58.4
NCc1ccc2c(C(N)=O)c[nH]c2c1	55.5
CC(=O)Nc1nc2ccc(C)cc2[nH]1	4.7
CCc1ccc2nc(C(N)=O)[nH]c2c1	0.0

C9H11FN6O4S2 (±1.3 kJ/mol)

isomer	enthalpy above the lowest of these (kJ/mol)
O=[N+]([O-])[C@]1(S(=O)(=O)Nc2ccnnn2)N[C@@H]2C[C@H](F)C[C@H]2S1	45.3
O=[N+]([O-])[C@]1(S(=O)(=O)Nc2ccnnn2)N[C@H]2C[C@@H](F)C[C@@H]2S1	42.3
O=[N+]([O-])[C@]1(S(=O)(=O)Nc2ccnnn2)N[C@H]2C[C@@H](F)C[C@H]2S1	17.1
O=[N+]([O-])[C@]1(S(=O)(=O)Nc2ccnnn2)N[C@H]2C[C@H](F)C[C@H]2S1	0.0

C9H16O2 (±2 kJ/mol)

isomer	enthalpy above the lowest of these (kJ/mol)
COC(=O)CC[C@H](C)C1CC1	134.0
CC[C@H]1CC[C@H](OC(C)=O)C1	28.8
C[C@H](CC(=O)O)C1CCCC1	8.9
CC(C)[C@H]1CCC[C@@H]1C(=O)O	0.0